Computed bond lengths and angles (isolated molecules, atoms numbered as in the SMILES, hydrogens last)

**N[C@@H](n1nnc2nc(OC(F)(F)F)ccc21)C(F)(F)F**

{"bond": "N1-C2", "length_angstrom": 1.443}
{"bond": "C2-N3", "length_angstrom": 1.439}
{"bond": "N3:N4", "length_angstrom": 1.362}
{"bond": "N4:N5", "length_angstrom": 1.288}
{"bond": "N5:C6", "length_angstrom": 1.372}
{"bond": "C6:N7", "length_angstrom": 1.344}
{"bond": "N7:C8", "length_angstrom": 1.300}
{"bond": "C8-O9", "length_angstrom": 1.376}
{"bond": "O9-C10", "length_angstrom": 1.363}
{"bond": "C10-F11", "length_angstrom": 1.323}
{"bond": "C10-F12", "length_angstrom": 1.322}
{"bond": "C10-F13", "length_angstrom": 1.323}
{"bond": "C8:C14", "length_angstrom": 1.418}
{"bond": "C14:C15", "length_angstrom": 1.373}
{"bond": "C15:C16", "length_angstrom": 1.402}
{"bond": "C2-C17", "length_angstrom": 1.529}
{"bond": "C17-F18", "length_angstrom": 1.338}
{"bond": "C17-F19", "length_angstrom": 1.331}
{"bond": "C17-F20", "length_angstrom": 1.326}
{"bond": "C16:N3", "length_angstrom": 1.361}
{"bond": "C16:C6", "length_angstrom": 1.393}
{"bond": "N1-H21", "length_angstrom": 1.011}
{"bond": "N1-H22", "length_angstrom": 1.012}
{"bond": "C2-H23", "length_angstrom": 1.093}
{"bond": "C14-H24", "length_angstrom": 1.079}
{"bond": "C15-H25", "length_angstrom": 1.078}

{"angle": "N1-C2-N3", "value_degrees": 109.6}
{"angle": "N1-C2-C17", "value_degrees": 108.9}
{"angle": "N3-C2-C17", "value_degrees": 110.5}
{"angle": "C2-N3-N4", "value_degrees": 119.0}
{"angle": "C2-N3-C16", "value_degrees": 131.3}
{"angle": "N4-N3-C16", "value_degrees": 109.8}
{"angle": "N3-N4-N5", "value_degrees": 109.5}
{"angle": "N4-N5-C6", "value_degrees": 107.9}
{"angle": "N5-C6-N7", "value_degrees": 125.9}
{"angle": "N5-C6-C16", "value_degrees": 109.2}
{"angle": "N7-C6-C16", "value_degrees": 124.8}
{"angle": "C6-N7-C8", "value_degrees": 113.8}
{"angle": "N7-C8-O9", "value_degrees": 120.3}
{"angle": "N7-C8-C14", "value_degrees": 126.6}

**CC(=O)CC(=O)/C=C/P(C)C**

{"bond": "C1-C2", "length_angstrom": 1.503}
{"bond": "C2=O3", "length_angstrom": 1.210}
{"bond": "C2-C4", "length_angstrom": 1.522}
{"bond": "C4-C5", "length_angstrom": 1.522}
{"bond": "C5=O6", "length_angstrom": 1.214}
{"bond": "C5-C7", "length_angstrom": 1.482}
{"bond": "C7=C8", "length_angstrom": 1.341}
{"bond": "C8-P9", "length_angstrom": 1.800}
{"bond": "P9-C10", "length_angstrom": 1.831}
{"bond": "P9-C11", "length_angstrom": 1.838}
{"bond": "C1-H12", "length_angstrom": 1.091}
{"bond": "C1-H13", "length_angstrom": 1.085}
{"bond": "C1-H14", "length_angstrom": 1.091}
{"bond": "C4-H15", "length_angstrom": 1.087}
{"bond": "C4-H16", "length_angstrom": 1.088}
{"bond": "C7-H17", "length_angstrom": 1.083}
{"bond": "C8-H18", "length_angstrom": 1.088}
{"bond": "C10-H19", "length_angstrom": 1.089}
{"bond": "C10-H20", "length_angstrom": 1.089}
{"bond": "C10-H21", "length_angstrom": 1.090}
{"bond": "C11-H22", "length_angstrom": 1.089}
{"bond": "C11-H23", "length_angstrom": 1.090}
{"bond": "C11-H24", "length_angstrom": 1.089}

{"angle": "C1-C2-O3", "value_degrees": 123.0}
{"angle": "C1-C2-C4", "value_degrees": 115.9}
{"angle": "O3-C2-C4", "value_degrees": 121.0}
{"angle": "C2-C4-C5", "value_degrees": 108.2}
{"angle": "C4-C5-O6", "value_degrees": 121.0}
{"angle": "C4-C5-C7", "value_degrees": 115.7}
{"angle": "O6-C5-C7", "value_degrees": 123.3}
{"angle": "C5-C7-C8", "value_degrees": 120.7}
{"angle": "C7-C8-P9", "value_degrees": 126.8}
{"angle": "C8-P9-C10", "value_degrees": 101.5}
{"angle": "C8-P9-C11", "value_degrees": 98.8}
{"angle": "C10-P9-C11", "value_degrees": 100.5}

**CC(=O)CC(=O)/C=C\P(C)C**

{"bond": "C1-C2", "length_angstrom": 1.503}
{"bond": "C2=O3", "length_angstrom": 1.210}
{"bond": "C2-C4", "length_angstrom": 1.523}
{"bond": "C4-C5", "length_angstrom": 1.520}
{"bond": "C5=O6", "length_angstrom": 1.219}
{"bond": "C5-C7", "length_angstrom": 1.471}
{"bond": "C7=C8", "length_angstrom": 1.347}
{"bond": "C8-P9", "length_angstrom": 1.814}
{"bond": "P9-C10", "length_angstrom": 1.838}
{"bond": "P9-C11", "length_angstrom": 1.842}
{"bond": "C1-H12", "length_angstrom": 1.090}
{"bond": "C1-H13", "length_angstrom": 1.085}
{"bond": "C1-H14", "length_angstrom": 1.091}
{"bond": "C4-H15", "length_angstrom": 1.088}
{"bond": "C4-H16", "length_angstrom": 1.088}
{"bond": "C7-H17", "length_angstrom": 1.083}
{"bond": "C8-H18", "length_angstrom": 1.087}
{"bond": "C10-H19", "length_angstrom": 1.090}
{"bond": "C10-H20", "length_angstrom": 1.090}
{"bond": "C10-H21", "length_angstrom": 1.085}
{"bond": "C11-H22", "length_angstrom": 1.090}
{"bond": "C11-H23", "length_angstrom": 1.089}
{"bond": "C11-H24", "length_angstrom": 1.091}

{"angle": "C1-C2-O3", "value_degrees": 123.1}
{"angle": "C1-C2-C4", "value_degrees": 115.9}
{"angle": "O3-C2-C4", "value_degrees": 121.0}
{"angle": "C2-C4-C5", "value_degrees": 108.6}
{"angle": "C4-C5-O6", "value_degrees": 121.0}
{"angle": "C4-C5-C7", "value_degrees": 116.5}
{"angle": "O6-C5-C7", "value_degrees": 122.4}
{"angle": "C5-C7-C8", "value_degrees": 122.4}
{"angle": "C7-C8-P9", "value_degrees": 127.9}
{"angle": "C8-P9-C10", "value_degrees": 102.8}
{"angle": "C8-P9-C11", "value_degrees": 97.4}
{"angle": "C10-P9-C11", "value_degrees": 98.6}